Enthalpies of isomers (computed, isolated molecules, 298.15 K)

C5H9BrO (±0.7 kJ/mol):

isomer,ΔH relative to the lowest isomer listed (kJ/mol)
O[C@H]1CCC[C@@H]1Br,2
O[C@H]1CCC[C@H]1Br,0

C11H16F3O5P (±1.3 kJ/mol):

isomer,ΔH relative to the lowest isomer listed (kJ/mol)
CP(C)[C@H]1C[C@H](OC(F)(F)F)[C@H](C(=O)O)CO[C@H]1C=O,6
CP(C)[C@H]1C[C@H](OC(F)(F)F)[C@H](C(=O)O)CO[C@@H]1C=O,4
CP(C)[C@H]1C[C@H](OC(F)(F)F)[C@@H](C(=O)O)CO[C@@H]1C=O,0
CP(C)[C@H]1C[C@@H](OC(F)(F)F)[C@H](C(=O)O)CO[C@H]1C=O,7

C12H14FN (±1 kJ/mol):

isomer,ΔH relative to the lowest isomer listed (kJ/mol)
C=CC/C(Cc1ccc(F)cc1)=N\C,0
C=CC/C(Cc1ccc(F)cc1)=N/C,3

C15H23NO (±3 kJ/mol):

isomer,ΔH relative to the lowest isomer listed (kJ/mol)
CC(C)[C@H]1CCCc2c(ccnc2CCO)C1,56
CN(C)[C@H]1C[C@@H](CO)CC[C@@H]1c1ccccc1,111
CC(C)[C@H](NC(=O)c1ccccc1)C(C)(C)C,0

C13H14O (±1 kJ/mol):

isomer,ΔH relative to the lowest isomer listed (kJ/mol)
CC#C[C@H](O)/C=C/c1ccc(C)cc1,0
CC#C[C@H](O)/C=C\c1ccc(C)cc1,8

C6H10N2 (±1.5 kJ/mol):

isomer,ΔH relative to the lowest isomer listed (kJ/mol)
N#C[C@H]1CCCCN1,54
C#CC/N=C/CCN,269
C#CC[C@H]1N[C@@H]1CN,306
N#C[C@H]1CCCNC1,54
N/C=C/C=C/C=C/N,144
C=CCC[C@H](N)C#N,113
C=CCC1=NNCC1,185
N#C[C@H]1CCC[C@H]1N,41
C1CC(C2CC2)=NN1,210
CC#CC(=N)CCN,212
C#C/C=C/N(C)CN,268
CCc1nc(C)c[nH]1,0

C10H17N (±0.9 kJ/mol):

isomer,ΔH relative to the lowest isomer listed (kJ/mol)
C#C[C@@H]1CC[C@H](N(C)C)CC1,0
C#C[C@@H]1CC[C@@H](N(C)C)CC1,0

C6H6F2O (±0.8 kJ/mol):

isomer,ΔH relative to the lowest isomer listed (kJ/mol)
C=C/C=C(/F)C(=O)CF,6
C=C/C=C(\F)C(=O)CF,0